**Calculated conformers of CS(=O)(=O)CC(=O)/C=C(\O)CC(=O)O (isolated molecules, atoms numbered as in the SMILES, hydrogens last, ±0.004 eV)**

| conformer | shape | relative energy (eV) |
| --- | --- | --- |
| 1 | C1-S2-C5-C6 46°; S2-C5-C6-O7 -118°; C5-C6-C8-C9 -172°; C8-C9-O10-H21 1°; C8-C9-C11-C12 -98°; hydrogen bond O10-H···O7 1.67 Å | 0.000 |
| 2 | C1-S2-C5-C6 -64°; S2-C5-C6-O7 94°; C5-C6-C8-C9 -180°; C8-C9-O10-H21 1°; C8-C9-C11-C12 -103°; hydrogen bond O10-H···O7 1.68 Å | 0.008 |
| 3 | C1-S2-C5-C6 -67°; S2-C5-C6-O7 88°; C5-C6-C8-C9 179°; C8-C9-O10-H21 0°; C8-C9-C11-C12 20°; hydrogen bond O10-H···O7 1.66 Å | 0.024 |
| 4 | C1-S2-C5-C6 68°; S2-C5-C6-O7 -82°; C5-C6-C8-C9 -179°; C8-C9-O10-H21 0°; C8-C9-C11-C12 5°; hydrogen bond O10-H···O7 1.65 Å | 0.031 |
| 5 | C1-S2-C5-C6 -68°; S2-C5-C6-O7 89°; C5-C6-C8-C9 179°; C8-C9-O10-H21 0°; C8-C9-C11-C12 -116°; hydrogen bond O10-H···O7 1.63 Å | 0.090 |